Reaction energies (calculated, isolated molecules, 298.15 K, ±0.02 eV)

reaction: type; heat of reaction (eV)
- COC(O)(CO)CF -> O=C(CO)CF + methanol (CO): reverse of the addition of methanol to the carbonyl group; 0.502
- CN=C(CO)CF + water (O) -> O=C(CO)CF + methylamine (CN): reverse of the imine formation with methylamine; 0.065
- OCC(CF)=NO + water (O) -> O=C(CO)CF + hydroxylamine (NO): reverse of the oxime formation; 0.416
- ethanol (CCO) + O=CCF -> O=C(CO)CF + methane (C): reverse of the exchange of groups with methane; -0.479
- COC(O)(CO)CO -> O=C(CO)CO + methanol (CO): reverse of the addition of methanol to the carbonyl group; 0.446
- N#CC(O)(CO)CO -> O=C(CO)CO + hydrogen cyanide (C#N): reverse of the addition of hydrogen cyanide to the carbonyl group; 0.461
- glycerol (OCC(O)CO) -> O=C(CO)CO + hydrogen ([H][H]): reverse of the hydrogenation of the C=O bond; 0.669
- OCC(O)(O)CO -> O=C(CO)CO + water (O): reverse of the hydration of the carbonyl group; 0.347
- O=CC(=O)C[SiH3] + hydrogen ([H][H]) -> O=C(CO)C[SiH3]: reverse of the loss of hydrogen from the alcohol; -1.024
- ethanol (CCO) + O=CC[SiH3] -> O=C(CO)C[SiH3] + methane (C): reverse of the exchange of groups with methane; -0.493
- O=C(C[SiH3])C(O)Cl + hydrogen chloride (Cl) -> O=C(CO)C[SiH3] + chlorine (ClCl): reverse of the chlorination of a saturated carbon; 1.364
- CC[SiH3] + O=CCO -> O=C(CO)C[SiH3] + methane (C): reverse of the exchange of groups with methane; -0.551
- COC(O)(C[N+](=O)[O-])C(F)F -> O=C(C[N+](=O)[O-])C(F)F + methanol (CO): reverse of the addition of methanol to the carbonyl group; 0.812
- O=[N+]([O-])CC(O)(O)C(F)F -> O=C(C[N+](=O)[O-])C(F)F + water (O): reverse of the hydration of the carbonyl group; 0.647
- O=[N+]([O-])CC(=NO)C(F)F + water (O) -> O=C(C[N+](=O)[O-])C(F)F + hydroxylamine (NO): reverse of the oxime formation; 0.712
- O=C(C(F)F)C(Cl)[N+](=O)[O-] + hydrogen chloride (Cl) -> O=C(C[N+](=O)[O-])C(F)F + chlorine (ClCl): reverse of the chlorination of a saturated carbon; 0.917